**Geometry (computed, isolated molecules, Å, at the energy minimum)**

27
C10H11F3O2Si
H -1.2343 0.1787 1.4738
H 2.0151 -1.8533 1.4363
C 0.9282 -1.1675 -0.2858
H -3.2440 -1.0949 1.8496
F 4.1020 0.5547 2.2483
H 0.4527 2.0712 -1.1340
H 1.7685 2.3917 0.9444
C 1.9581 0.2879 1.3209
H -0.9577 1.1257 -3.4136
F 2.4838 1.6060 3.1973
Si -2.5672 -0.1512 0.9411
C -2.4290 -0.9974 -0.7466
C 0.7858 1.2185 -0.5598
H -0.2835 -1.2642 -2.5950
C 1.6668 -0.9965 0.8783
C 2.7973 0.4796 2.5490
H -3.3726 1.0727 0.7947
C -1.8854 -0.1034 -1.8103
F 2.6564 -0.5317 3.4128
C -0.4110 -0.2425 -2.2152
O -2.5593 0.7375 -2.3693
H -1.8231 -1.8966 -0.6346
C 0.4724 -0.0650 -1.0019
H 0.7105 -2.1675 -0.6389
O -0.1156 0.6916 -3.2095
C 1.5286 1.3969 0.5984
H -3.4431 -1.2811 -1.0304
SMILES: O=C(C[SiH3])[C@@H](O)c1ccc(C(F)(F)F)cc1

19
C6H7F2NO3
H 1.4917 0.2900 -2.4442
H 0.5292 0.3634 1.7219
H -2.1906 0.6236 1.9634
H 2.0598 0.4302 -0.0464
C 1.1894 -1.4798 -0.4840
C -0.9917 1.3819 0.6606
O -1.7240 -1.3649 1.3828
C -0.6742 -1.1108 0.8451
F 0.7087 1.9448 -1.6611
C 0.0188 0.2382 0.7636
N 0.1270 -2.0353 0.1986
C 1.0850 0.0355 -0.3261
H -1.6352 1.2440 -0.2099
C 0.7602 0.5920 -1.6973
F -0.4625 0.1497 -2.0995
O 2.0119 -2.0805 -1.1241
H -0.0933 -3.0177 0.1583
O -1.7425 1.4688 1.8509
H -0.4677 2.3268 0.5475
SMILES: O=C1NC(=O)[C@@H](C(F)F)[C@H]1CO

28
C8H12BN3O3S
C -0.4642 0.2072 -0.3177
C 3.6833 2.1474 0.8142
N -1.2486 1.1069 -2.8613
H -2.5935 -2.0325 -1.5003
N -1.9584 -1.6529 -0.8165
S 2.7466 1.5008 -0.5814
N -1.7534 -0.0208 -2.3773
C -1.3645 -0.4305 -1.1752
B -0.1419 -0.2979 1.1811
H 1.0623 3.2179 -0.4059
C -0.3554 1.7668 -2.1316
O -0.9278 0.2488 2.2013
H -2.8855 -3.7151 1.2574
H -1.8000 0.5058 1.9077
O 1.1815 -0.4613 1.5607
H 3.2836 1.7487 1.7445
H -1.4448 -4.4698 0.5914
H -2.7924 -4.0354 -0.4862
H 3.6580 3.2347 0.8252
C 0.0714 1.3701 -0.8608
H 0.0310 2.6685 -2.5892
O -0.7695 -1.9976 1.0774
C -1.5901 -2.3942 0.2395
H 4.7115 1.8176 0.6890
C 1.1124 2.1642 -0.1342
H 1.7806 -0.5103 0.8134
C -2.2255 -3.7406 0.3925
H 0.9935 2.0537 0.9423
SMILES: CSCc1cnnc(NC(C)=O)c1B(O)O

22
C7H9F3O2S
C -1.8189 -0.2091 -1.1309
F 1.0142 -1.2081 -3.2426
C 0.5350 1.4101 2.9829
O 0.5220 -0.5983 -0.6347
C -0.4101 -0.2316 -1.6410
F -0.4674 -2.4925 -2.3575
H 2.3807 -1.0459 0.9049
H -1.4214 -0.7972 0.8564
C 1.9641 -0.0719 1.1474
H -0.1406 0.7420 -2.0525
C 1.0994 0.4290 0.0292
C -0.2270 -1.2477 -2.7570
H -0.0695 1.3946 3.8865
H -3.1905 -0.4574 0.4292
H -2.5656 0.0823 -1.8576
H -0.0406 1.8421 2.1684
C -2.1573 -0.5057 0.1198
F -1.0657 -0.9677 -3.7606
H 2.7573 0.6470 1.3361
H 1.4298 2.0026 3.1593
O 0.9053 1.5878 -0.2248
S 0.9670 -0.3042 2.6389
SMILES: C=C[C@@H](OC(=O)CSC)C(F)(F)F